## Bond strengths (computed, gas phase, 298.15 K, from a machine-learned potential, ±0.02 eV)

### C=CC(=O)OCNC(C)=O

bond,radicals formed,bond dissociation enthalpy (eV)
C-H,C=[C]C(=O)OCNC(C)=O + [H],4.887
C-H,[CH]=CC(=O)OCNC(C)=O + [H],4.869
N-H,C=CC(=O)OC[N]C(C)=O + [H],4.799
C-C,[CH]=C + CC(=O)NCO[C]=O,4.574
C-O,C=C[C]=O + CC(=O)NC[O],4.368
C-H,C=CC(=O)O[CH]NC(C)=O + [H],4.290
C-N,[CH2]OC(=O)C=C + CC([NH])=O,4.278
C-H,[CH2]C(=O)NCOC(=O)C=C + [H],4.266
C-N,C=CC(=O)OC[NH] + C[C]=O,4.261
C-C,C=CC(=O)OCN[C]=O + [CH3],3.869
C-O,C=CC([O])=O + [CH2]NC(C)=O,3.775

### C=CC(CF)CCCO

bond,radicals formed,bond dissociation enthalpy (eV)
C-F,[CH2]C(C=C)CCCO + [F],4.906
C-H,[CH]=CC(CF)CCCO + [H],4.828
C-H,C=[C]C(CF)CCCO + [H],4.688
O-H,C=CC(CF)CCC[O] + [H],4.544
C-H,C=CC([CH]F)CCCO + [H],4.326
C-C,[CH]=C + OCCC[CH]CF,4.323
C-H,C=CC([CH]CCO)CF + [H],4.312
C-H,C=CC(CF)C[CH]CO + [H],4.309
C-H,C=CC(CF)CC[CH]O + [H],4.124
C-O,[CH2]CCC(C=C)CF + [OH],4.086
C-C,[CH2]C(C=C)CF + [CH2]CO,3.888
C-C,[CH2]CC(C=C)CF + [CH2]O,3.728
C-H,C=C[C](CF)CCCO + [H],3.687
C-C,C=C[CH]CCCO + [CH2]F,3.288
C-C,C=C[CH]CF + [CH2]CCO,3.248